# Computed geometry (isolated molecules, Å, at the energy minimum)

19
C6H9N3O
H 0.82 1.70 -1.14
C 0.96 0.62 -1.04
C -0.80 0.61 1.67
N -1.08 1.25 3.77
H 0.45 -1.04 1.22
H -1.25 -1.32 0.95
H -0.52 -1.86 -2.19
N -1.34 2.07 4.49
C -0.27 -0.22 -0.64
C -0.46 -0.58 0.81
C 0.23 -1.32 -1.61
H 0.87 -2.03 -1.09
N -0.78 0.27 3.06
H -1.18 0.25 -1.03
H 0.51 0.21 -3.14
O -1.08 1.71 1.26
H 1.79 0.43 -0.37
C 1.07 -0.23 -2.32
H 2.06 -0.51 -2.67
SMILES: [N-]=[N+]=NC(=O)CC1CCC1

14
C4H5N3O2
O 0.16 1.85 1.86
N 1.03 -1.29 -1.74
C -0.68 0.71 2.09
H 1.23 1.14 -0.70
H -0.17 -0.16 2.50
H -1.65 0.93 2.51
O -1.15 -0.76 -1.14
H 1.38 -0.07 0.55
N 0.15 -2.90 -3.24
C -0.37 1.15 0.74
C 0.03 -0.58 -1.01
N 0.52 -2.13 -2.52
H -1.13 1.69 0.19
C 0.66 0.43 -0.09
SMILES: [N-]=[N+]=NC(=O)C[C@H]1CO1

12
C3H4FN3O
O 0.40 -0.03 -1.56
N 3.63 0.43 -1.34
N 1.83 0.50 0.20
H -0.17 0.09 1.62
H -0.89 1.36 0.63
N 2.75 0.46 -0.65
C -1.70 -0.59 0.27
C 0.56 0.22 -0.39
H -2.55 -0.41 0.93
F -1.31 -1.90 0.43
H -2.00 -0.45 -0.77
C -0.55 0.32 0.62
SMILES: [N-]=[N+]=NC(=O)CCF

20
C8H7N3O2
H -2.59 1.49 0.68
H -2.35 -2.72 1.43
O 1.97 2.24 -1.50
N 1.48 0.04 -2.05
C 1.85 1.09 -1.18
C -2.64 -0.62 1.08
N 1.23 0.46 -3.20
O 1.48 -0.59 0.58
C -0.50 -1.74 1.02
C 0.12 -0.53 0.72
C 2.14 0.60 0.23
H 1.92 1.41 0.91
H -0.17 1.59 0.36
H 3.20 0.38 0.29
C -2.01 0.58 0.78
H 0.10 -2.63 1.11
C -1.88 -1.78 1.20
N 0.99 0.75 -4.26
H -3.71 -0.65 1.21
C -0.63 0.64 0.60
SMILES: [N-]=[N+]=NC(=O)COc1ccccc1

22
C9H6F3N3O
N 2.74 0.05 1.82
C 0.57 1.10 1.95
C -1.13 -1.50 -0.25
C -2.18 -1.37 -2.51
H -0.24 -1.49 1.70
C 2.02 1.26 1.59
C -1.11 0.62 -1.42
H 0.17 2.09 2.15
F -1.91 -0.76 -3.67
N 5.02 0.14 1.16
H 0.48 0.48 2.84
H -1.38 -2.55 -0.22
C -0.49 -0.90 0.83
H -0.21 2.25 -0.37
C -1.44 -0.74 -1.37
F -1.87 -2.66 -2.66
F -3.51 -1.30 -2.34
C -0.48 1.20 -0.33
N 3.94 0.15 1.46
O 2.52 2.26 1.14
H -1.35 1.20 -2.29
C -0.16 0.45 0.80
SMILES: [N-]=[N+]=NC(=O)Cc1ccc(C(F)(F)F)cc1

21
C8H8N4O
H 0.58 -1.31 2.37
C -0.77 1.86 0.28
C -0.17 0.83 0.99
C -1.06 -0.77 -0.55
H -0.66 2.88 0.61
N -2.18 2.60 -1.55
C 0.38 -1.61 1.35
N 3.76 -1.25 0.37
C -0.31 -0.50 0.60
O 1.84 -2.89 -0.08
H -2.37 2.40 -2.51
C -1.52 1.58 -0.86
N 2.70 -1.02 0.99
N 4.74 -1.39 -0.15
H -1.17 -1.79 -0.88
C 1.67 -1.96 0.67
H -0.24 -2.51 1.35
H 0.42 1.07 1.87
H -1.75 3.51 -1.45
H -2.25 0.02 -2.15
C -1.66 0.25 -1.27
SMILES: [N-]=[N+]=NC(=O)Cc1ccc(N)cc1